## Bond strengths (calculated, isolated molecules, 298.15 K, ±0.02 eV)

### COC1CCC(C=O)C1

bond: radicals formed; bond dissociation enthalpy (eV)
C-O: [CH3] + [O]C1CCC(C=O)C1; 3.637
C-O: C[O] + O=CC1C[CH]CC1; 3.715
C-C: COC1C[CH]CC1 + [CH]=O; 3.564
C-H: [CH2]OC1CCC(C=O)C1 + [H]; 4.160
C-H: CO[C]1CCC(C=O)C1 + [H]; 4.162
C-H: COC1[CH]CC(C=O)C1 + [H]; 4.316
C-H: COC1C[CH]C(C=O)C1 + [H]; 4.248
C-H: COC1CC[C](C=O)C1 + [H]; 3.762
C-H: COC1CCC([C]=O)C1 + [H]; 3.891
C-H: COC1[CH]C(C=O)CC1 + [H]; 4.302

### NCCCC(C=O)CC=O

C-N: [NH2] + [CH2]CCC(C=O)CC=O; 3.710
C-C: [CH2]N + [CH2]CC(C=O)CC=O; 3.535
C-C: [CH2]CN + [CH2]C(C=O)CC=O; 3.855
C-C: [CH2]CCN + O=C[CH]CC=O; 3.465
C-C: NCCC[CH]CC=O + [CH]=O; 3.556
C-C: NCCC[CH]C=O + [CH2]C=O; 3.077
C-C: [CH2]C(C=O)CCCN + [CH]=O; 3.640
N-H: [NH]CCCC(C=O)CC=O + [H]; 4.302
C-H: N[CH]CCC(C=O)CC=O + [H]; 4.000
C-H: NC[CH]CC(C=O)CC=O + [H]; 4.290
C-H: NCC[CH]C(C=O)CC=O + [H]; 4.255
C-H: NCCC[C](C=O)CC=O + [H]; 3.794
C-H: NCCCC([C]=O)CC=O + [H]; 3.878
C-H: NCCCC([CH]C=O)C=O + [H]; 3.953
C-H: NCCCC(C=O)C[C]=O + [H]; 3.910